A relaxed molecule, calculated positions (Å). Atoms in the order of the SMILES, hydrogens last

N#C[C@](N)(COC(F)(F)F)[C@H]1CO1:

{"atoms": ["N", "C", "C", "N", "C", "O", "C", "F", "F", "F", "C", "C", "O", "H", "H", "H", "H", "H", "H", "H"],
 "positions": [[-3.1, -0.5, -0.57], [-2.05, -0.34, -0.12], [-0.72, -0.11, 0.51], [-0.83, 0.34, 1.89], [0.03, 0.96, -0.26], [0.16, 0.5, -1.61], [0.88, 1.3, -2.41], [2.14, 1.45, -1.98], [0.37, 2.53, -2.5], [0.91, 0.76, -3.61], [0.06, -1.42, 0.47], [1.13, -1.67, 1.42], [-0.16, -2.29, 1.57], [-1.14, -0.43, 2.46], [-1.52, 1.08, 1.96], [-0.53, 1.9, -0.25], [1.0, 1.1, 0.2], [0.08, -1.9, -0.5], [1.36, -0.92, 2.17], [1.93, -2.35, 1.15]]}